Conformers of O=C(c1cccnc1)c1cncc(CC(=O)N2CCCC2)n1 (computed, gas phase, atoms numbered as in the SMILES, hydrogens last, machine-learned potential, ±0.4 kJ/mol)

conformer: shape | ΔE (kJ/mol)
- 1: O1-C2-C3-C4 21°; O1-C2-C9-C10 26°; C12-C13-C14-C15 94°; C13-C14-C15-O16 -76°; C14-C15-N17-C18 3° | 0.00
- 2: O1-C2-C3-C4 -20°; O1-C2-C9-C10 -26°; C12-C13-C14-C15 -102°; C13-C14-C15-O16 76°; C14-C15-N17-C18 -2° | 0.02
- 3: O1-C2-C3-C4 148°; O1-C2-C9-C10 -25°; C12-C13-C14-C15 -141°; C13-C14-C15-O16 83°; C14-C15-N17-C18 13° | 2.28
- 4: O1-C2-C3-C4 -150°; O1-C2-C9-C10 17°; C12-C13-C14-C15 -77°; C13-C14-C15-O16 84°; C14-C15-N17-C18 177° | 8.94